**Electron affinities of radicals (computed, gas phase, 298.15 K, machine-learned potential, ±0.02 eV)**

radical: anion | electron affinity (eV)
CCc1cc([O])ccc1C1CC1: CCc1cc([O-])ccc1C1CC1 | 2.205
C[C](C)C(=O)C=CC(O)CCl: C[C-](C)C(=O)C=CC(O)CCl | 2.332
CC(C)C(=O)C=CC([O])CCl: CC(C)C(=O)C=CC([O-])CCl | 3.027
[CH2]C(=O)N(C)CO: [CH2-]C(=O)N(C)CO | 1.929
CC(=O)N(C)C[O]: CC(=O)N(C)C[O-] | 2.603
COC1=Cc2cccc(Cl)c2[N]1: COc1cc2cccc(Cl)c2[n-]1 | 2.546
COC1=C[N]C(N)=N1: COc1c[n-]c(N)n1 | 1.556
COc1c[nH]c([NH])n1: COc1c[nH]c([NH-])n1 | 1.345
O=C([CH]c1cccs1)SCOc1ccccc1: O=C([CH-]c1cccs1)SCOc1ccccc1 | 2.442